# Computed electron affinities of radicals (isolated molecules, 298.15 K, ±0.7 kcal/mol)

radical: anion | electron affinity (kcal/mol)
C#Cc1cc2c(cc1CNC([CH2])=O)OCN2: C#Cc1cc2c(cc1CNC([CH2-])=O)OCN2 | 39.2
C#Cc1cc2c(cc1CNC(C)=O)OC[N]2: C#Cc1cc2c(cc1CNC(C)=O)OC[N-]2 | 44.6
C#Cc1ccc(Cl)c(NC(=O)[C]2CCCC2[N+](=O)[O-])c1CC: C#Cc1ccc(Cl)c(NC(=O)[C-]2CCCC2[N+](=O)[O-])c1CC | 56.3
C#Cc1ccc(C(=O)O)nc1OCC1=C(Cc2cocn2)[N]C=C1: C#Cc1ccc(C(=O)O)nc1OCc1cc[n-]c1Cc1cocn1 | 64.6
C#Cc1cc2c(cc1C[N]C(C)=O)OCN2: C#Cc1cc2c(cc1C[N-]C(C)=O)OCN2 | 66.7
C#Cc1ccc(C=Cc2ccc(S(N)(=O)=O)nc2[NH])cc1C: C#Cc1ccc(C=Cc2ccc(S(N)(=O)=O)nc2[NH-])cc1C | 69.7
C#Cc1ccc(C(C)c2ccnnn2)cc1OC1=CN=C[N]1: C#Cc1ccc(C(C)c2ccnnn2)cc1Oc1cnc[n-]1 | 70.5
C#Cc1cc2ccccc2c2c1C=N[N]2: C#Cc1cc2ccccc2c2[n-]ncc12 | 75.3
[C]#Cc1cc2c(cc1CNC(C)=O)OCN2: [C-]#Cc1cc2c(cc1CNC(C)=O)OCN2 | 78.4
C#Cc1ccc(C=Cc2ccc(S([NH])(=O)=O)nc2N)cc1C: C#Cc1ccc(C=Cc2ccc(S([NH-])(=O)=O)nc2N)cc1C | 79.7
[C]#Cc1cc2ccccc2cc1OC(F)(F)F: [C-]#Cc1cc2ccccc2cc1OC(F)(F)F | 80.8
[C]#Cc1ccc(C=Cc2ccc(S(N)(=O)=O)nc2N)cc1C: [C-]#Cc1ccc(C=Cc2ccc(S(N)(=O)=O)nc2N)cc1C | 81.1
[C]#Cc1ccc(Cl)c(NC(=O)C2CCCC2[N+](=O)[O-])c1CC: [C-]#Cc1ccc(Cl)c(NC(=O)C2CCCC2[N+](=O)[O-])c1CC | 82.6
C#Cc1ccc(Cl)c([N]C(=O)C2CCCC2[N+](=O)[O-])c1CC: C#Cc1ccc(Cl)c([N-]C(=O)C2CCCC2[N+](=O)[O-])c1CC | 82.6
[C]#Cc1cc2cc(CCl)ccc2cc1Cn1cncn1: [C-]#Cc1cc2cc(CCl)ccc2cc1Cn1cncn1 | 88.7
[C]#Cc1ccc(C(=O)O)nc1OCc1cc[nH]c1Cc1cocn1: [C-]#Cc1ccc(C(=O)O)nc1OCc1cc[nH]c1Cc1cocn1 | 94.2
C#Cc1ccc(C([O])=O)nc1OCc1cc[nH]c1Cc1cocn1: C#Cc1ccc(C(=O)[O-])nc1OCc1cc[nH]c1Cc1cocn1 | 94.4
[C]#Cc1ccc(C(C)c2ccnnn2)cc1Oc1cnc[nH]1: [C-]#Cc1ccc(C(C)c2ccnnn2)cc1Oc1cnc[nH]1 | 95.9